Enthalpies of isomers of C9H19N3, calculated (gas phase, 298.15 K, from a machine-learned potential, ±0.01 eV)

| isomer | enthalpy above the lowest of these (eV) |
| --- | --- |
| NC[C@H]1CC[C@@H]2NCNC[C@H]2C1 | 0.000 |
| NC[C@H]1CC[C@@H]2NCNC[C@@H]2C1 | 0.376 |
| NC[C@H]1CC[C@H]2NCNC[C@H]2C1 | 0.057 |
| NC[C@H]1CC[C@H]2NCNC[C@@H]2C1 | 0.059 |